Molecules relaxed and distorted: calculated positions (Å); atoms in the order of the SMILES, hydrogens last

# ClC[C@@H](Cl)CCc1ccccc1

1.04 eV higher:
Cl1: at (-0.43, 3.01, 2.10)
C2: at (1.22, 2.33, 1.95)
C3: at (1.27, 1.02, 1.31)
Cl4: at (2.91, 0.62, 0.83)
C5: at (0.45, -0.09, 1.77)
C6: at (0.37, -1.34, 0.91)
C7: at (-0.31, -1.08, -0.41)
C8: at (0.42, -1.02, -1.60)
C9: at (-0.20, -0.73, -2.81)
C10: at (-1.57, -0.50, -2.85)
C11: at (-2.31, -0.56, -1.67)
C12: at (-1.69, -0.85, -0.47)
H13: at (1.83, 3.09, 1.48)
H14: at (1.58, 2.13, 2.95)
H15: at (0.78, 1.27, 0.13)
H16: at (-0.55, 0.27, 2.00)
H17: at (0.94, -0.32, 2.72)
H18: at (-0.18, -2.10, 1.46)
H19: at (1.37, -1.74, 0.73)
H20: at (1.49, -1.20, -1.57)
H21: at (0.39, -0.69, -3.72)
H22: at (-2.06, -0.27, -3.79)
H23: at (-3.38, -0.38, -1.70)
H24: at (-2.27, -0.89, 0.44)

Relaxed:
Cl1: at (-0.43, 3.01, 2.10)
C2: at (1.22, 2.33, 1.95)
C3: at (1.19, 1.06, 1.11)
Cl4: at (2.91, 0.62, 0.83)
C5: at (0.45, -0.09, 1.77)
C6: at (0.37, -1.34, 0.91)
C7: at (-0.31, -1.08, -0.41)
C8: at (0.42, -1.02, -1.60)
C9: at (-0.20, -0.73, -2.81)
C10: at (-1.57, -0.50, -2.85)
C11: at (-2.31, -0.56, -1.67)
C12: at (-1.69, -0.85, -0.47)
H13: at (1.83, 3.09, 1.48)
H14: at (1.58, 2.13, 2.95)
H15: at (0.78, 1.27, 0.13)
H16: at (-0.55, 0.27, 2.00)
H17: at (0.94, -0.32, 2.72)
H18: at (-0.18, -2.10, 1.46)
H19: at (1.37, -1.74, 0.73)
H20: at (1.49, -1.20, -1.57)
H21: at (0.39, -0.69, -3.72)
H22: at (-2.06, -0.27, -3.79)
H23: at (-3.38, -0.38, -1.70)
H24: at (-2.27, -0.89, 0.44)

# COc1ccc(COC(=N)C[S@@](C)=O)cc1

10.77 eV higher:
C1: at (-2.13, -0.29, -4.21)
O2: at (-1.96, 0.59, -3.15)
C3: at (-1.70, 0.22, -1.73)
C4: at (-1.41, -1.12, -1.56)
C5: at (-1.37, -1.45, -0.11)
C6: at (-1.30, -0.48, 0.82)
C7: at (-0.82, -0.76, 2.16)
O8: at (0.53, -1.00, 2.38)
C9: at (1.33, 0.17, 2.39)
N10: at (0.57, 1.32, 2.57)
C11: at (2.85, -0.27, 2.23)
S12: at (3.52, 0.73, 1.06)
C13: at (2.27, 0.37, -0.18)
O14: at (3.21, 2.30, 1.29)
C15: at (-1.54, 0.90, 0.29)
C16: at (-1.77, 1.07, -0.82)
H17: at (-0.99, -0.77, -4.23)
H18: at (-2.33, 0.21, -5.02)
H19: at (-2.90, -1.02, -4.14)
H20: at (-1.51, -1.88, -2.50)
H21: at (-0.89, -2.41, -0.05)
H22: at (-1.26, -0.22, 3.00)
H23: at (-1.22, -1.84, 2.57)
H24: at (1.47, 1.91, 2.84)
H25: at (2.87, -1.17, 2.26)
H26: at (3.16, 0.34, 3.34)
H27: at (2.62, 0.76, -1.09)
H28: at (1.37, 0.85, -0.15)
H29: at (2.37, -0.81, -0.42)
H30: at (-1.58, 1.56, 1.30)
H31: at (-2.00, 2.31, -1.09)

Relaxed:
C1: at (-2.01, -0.34, -4.16)
O2: at (-2.02, 0.63, -3.14)
C3: at (-1.76, 0.20, -1.88)
C4: at (-1.46, -1.11, -1.54)
C5: at (-1.20, -1.44, -0.21)
C6: at (-1.22, -0.47, 0.79)
C7: at (-0.86, -0.84, 2.19)
O8: at (0.57, -0.99, 2.33)
C9: at (1.27, 0.15, 2.51)
N10: at (0.71, 1.27, 2.70)
C11: at (2.74, -0.11, 2.38)
S12: at (3.48, 0.82, 1.00)
C13: at (2.32, 0.33, -0.27)
O14: at (3.23, 2.26, 1.28)
C15: at (-1.52, 0.85, 0.43)
C16: at (-1.79, 1.18, -0.88)
H17: at (-1.04, -0.82, -4.25)
H18: at (-2.23, 0.19, -5.08)
H19: at (-2.78, -1.10, -3.99)
H20: at (-1.44, -1.89, -2.29)
H21: at (-0.97, -2.46, 0.04)
H22: at (-1.21, -0.10, 2.90)
H23: at (-1.25, -1.82, 2.45)
H24: at (1.42, 2.00, 2.76)
H25: at (2.95, -1.17, 2.23)
H26: at (3.28, 0.25, 3.26)
H27: at (2.67, 0.80, -1.19)
H28: at (1.33, 0.69, -0.02)
H29: at (2.33, -0.76, -0.38)
H30: at (-1.52, 1.61, 1.20)
H31: at (-2.02, 2.20, -1.17)